Enthalpies of isomers (computed, gas phase, 298.15 K):

C6H9NOS2 (±0.8 kJ/mol)

isomer: ΔH relative to the lowest isomer listed (kJ/mol)
CC(=O)N1C[C@@H]2SCS[C@H]21: 109
CC(=O)N1C[C@@H]2SCS[C@@H]21: 0

C4H4N2O2 (±0.8 kJ/mol)

N#CC/C=C\[N+](=O)[O-]: 8
N#CC/C=C/[N+](=O)[O-]: 0

C7H10BrNO (±1.9 kJ/mol)

C#CCC/C(=N\CBr)OC: 211
CC(=O)N/C=C\[C@@H]1C[C@H]1Br: 71
CC(C)c1ncc(CBr)o1: 0

C11H10N4 (±1 kJ/mol)

N/C(=C/c1ccccc1)c1nccnn1: 27
N/C(=C\c1ccccc1)c1nccnn1: 0

C9H8F3NO2 (±1 kJ/mol)

FC(F)(F)OC/N=C\Oc1ccccc1: 4
FC(F)(F)OC/N=C/Oc1ccccc1: 0

C9H16OS (±0.9 kJ/mol)

CC(C)(C)CC(=O)/C=C\CS: 4
CC(C)(C)CC(=O)/C=C/CS: 0